**Calculated bond dissociation enthalpies (gas phase, 298.15 K, some bonds left out, machine-learned potential, ±0.5 kcal/mol)**

O=C1NC(=O)C(CF)C1Br

| bond | radicals formed | bond dissociation enthalpy (kcal/mol) |
| --- | --- | --- |
| C-C | O=C1[CH]C(Br)C(=O)N1 + [CH2]F | 85.8 |
| C-F | [CH2]C1C(=O)NC(=O)C1Br + [F] | 113.2 |
| C-Br | O=C1[CH]C(CF)C(=O)N1 + [Br] | 62.2 |
| N-H | O=C1[N]C(=O)C(CF)C1Br + [H] | 123.4 |
| C-H | O=C1NC(=O)C(Br)[C]1CF + [H] | 92.7 |
| C-H | O=C1NC(=O)C([CH]F)C1Br + [H] | 101.4 |
| C-H | O=C1NC(=O)C(CF)[C]1Br + [H] | 91.3 |

O=C1NC(=O)C(CF)C1CO

| bond | radicals formed | bond dissociation enthalpy (kcal/mol) |
| --- | --- | --- |
| C-C | O=C1[CH]C(CO)C(=O)N1 + [CH2]F | 86.8 |
| C-F | [CH2]C1C(=O)NC(=O)C1CO + [F] | 112.9 |
| C-C | O=C1[CH]C(CF)C(=O)N1 + [CH2]O | 84.5 |
| C-O | [CH2]C1C(=O)NC(=O)C1CF + [OH] | 96.4 |
| N-H | O=C1[N]C(=O)C(CF)C1CO + [H] | 122.3 |
| C-H | O=C1NC(=O)C(CO)[C]1CF + [H] | 94.1 |
| C-H | O=C1NC(=O)C(CO)C1[CH]F + [H] | 100.6 |
| C-H | O=C1NC(=O)C(CF)[C]1CO + [H] | 94.2 |
| C-H | O=C1NC(=O)C(CF)C1[CH]O + [H] | 95.2 |
| O-H | [O]CC1C(=O)NC(=O)C1CF + [H] | 106.8 |

O=C1NC(=O)C(CO)C1Br

| bond | radicals formed | bond dissociation enthalpy (kcal/mol) |
| --- | --- | --- |
| C-C | O=C1[CH]C(Br)C(=O)N1 + [CH2]O | 82.3 |
| C-O | [CH2]C1C(=O)NC(=O)C1Br + [OH] | 96.2 |
| C-Br | O=C1[CH]C(CO)C(=O)N1 + [Br] | 60.9 |
| N-H | O=C1[N]C(=O)C(CO)C1Br + [H] | 123.1 |
| C-H | O=C1NC(=O)C(Br)[C]1CO + [H] | 91.9 |
| C-H | O=C1NC(=O)C([CH]O)C1Br + [H] | 94.3 |
| O-H | [O]CC1C(=O)NC(=O)C1Br + [H] | 106.3 |
| C-H | O=C1NC(=O)C(CO)[C]1Br + [H] | 90.4 |

O=C1NC(=O)C(S)C1[SiH3]

| bond | radicals formed | bond dissociation enthalpy (kcal/mol) |
| --- | --- | --- |
| C-S | O=C1[CH]C([SiH3])C(=O)N1 + [SH] | 65.6 |
| C-Si | O=C1[CH]C(S)C(=O)N1 + [SiH3] | 81.4 |
| C-H | O=C1NC(=O)C([SiH3])[C]1S + [H] | 81.4 |
| S-H | O=C1NC(=O)C([S])C1[SiH3] + [H] | 89.0 |
| C-H | O=C1NC(=O)C(S)[C]1[SiH3] + [H] | 92.2 |
| Si-H | O=C1NC(=O)C(S)C1[SiH2] + [H] | 93.0 |